## Reaction thermochemistry, computed (isolated molecules, 298.15 K, from a machine-learned potential, ±0.04 eV)

| reaction | type | reaction enthalpy (eV) |
| --- | --- | --- |
| COC1CCC(C(C)C)C1 + ClCl (chlorine) → COC1(Cl)CCC(C(C)C)C1 + Cl (hydrogen chloride) | chlorination of a saturated carbon | -1.553 |
| COC1CCC(C(C)C)C1 + C (methane) → CC (ethane) + CCC1CCC(OC)C1 | exchange of groups with methane | 0.182 |
| COC1CCC(C(C)C)C1 + ClCl (chlorine) → COC1CC(C(C)C)CC1Cl + Cl (hydrogen chloride) | chlorination of a saturated carbon | -1.384 |
| CC(=O)c1ccc2cc(N(C)C)oc2c1 + ClCl (chlorine) → CC(=O)c1ccc2c(Cl)c(N(C)C)oc2c1 + Cl (hydrogen chloride) | chlorination of the aromatic ring | -1.029 |
| CC(=O)c1ccc2cc(N(C)C)oc2c1 + ClCl (chlorine) → CC(=O)c1ccc2cc(N(C)C)oc2c1Cl + Cl (hydrogen chloride) | chlorination of the aromatic ring | -1.021 |
| CC(=O)c1ccc2cc(N(C)C)oc2c1 + O[N+](=O)[O-] (nitric acid) → CC(=O)c1cc([N+](=O)[O-])c2cc(N(C)C)oc2c1 + O (water) | nitration of the aromatic ring with nitric acid | -1.390 |
| CC(=O)c1ccc2cc(N(C)C)oc2c1 + C (methane) → CC (ethane) + CN(C)c1cc2ccc(C=O)cc2o1 | exchange of groups with methane | 0.358 |
| CC(=O)c1ccc2cc(N(C)C)oc2c1 + NO (hydroxylamine) → CC(=NO)c1ccc2cc(N(C)C)oc2c1 + O (water) | oxime formation | -0.382 |
| CC(=O)c1ccc2cc(N(C)C)oc2c1 + C#N (hydrogen cyanide) → CN(C)c1cc2ccc(C(C)(O)C#N)cc2o1 | addition of hydrogen cyanide to the carbonyl group | -0.306 |
| CC(=O)c1ccc2cc(N(C)C)oc2c1 + [H][H] (hydrogen) → CC(O)c1ccc2cc(N(C)C)oc2c1 | hydrogenation of the C=O bond | -0.467 |
| CC(=O)c1ccc2cc(N(C)C)oc2c1 + CO (methanol) → COC(C)(O)c1ccc2cc(N(C)C)oc2c1 | addition of methanol to the carbonyl group | -0.251 |